# Bonds broken and formed, calculated (gas phase, 298.15 K, bond dissociation enthalpies in kcal/mol, ±0.6 kcal/mol)

O=C(O)CNC(=O)NCCO + OO -> OCO + O=C(O)CNC(=O)NCO; broken C-C in O=C(O)CNC(=O)NCCO 82.1, O-O in OO 50.1; formed C-O in OCO 98.7, C-O in O=C(O)CNC(=O)NCO 93.8; ΔH 132.2 - 192.5 = -60.3 kcal/mol

O=C(O)CNC(=O)OCF + OO -> O=C(O)CNC(=O)O + OOCF; broken C-O in O=C(O)CNC(=O)OCF 95.2, O-O in OO 50.1; formed C-O in O=C(O)CNC(=O)O 109.6, O-O in OOCF 42.5; ΔH 145.3 - 152.1 = -6.8 kcal/mol